Conformers (computed, isolated molecules, atoms numbered as in the SMILES, hydrogens last, ±0.4 kJ/mol)

O=C(O)/C=N/CCF

| conformer | shape | ΔE (kJ/mol) |
| --- | --- | --- |
| 1 | O1-C2-O3-H9 180°; O1-C2-C4-N5 -178°; C4-N5-C6-C7 112°; N5-C6-C7-F8 -67°; hydrogen bond O3-H···N5 2.05 Å | 0.0 |
| 2 | O1-C2-O3-H9 -180°; O1-C2-C4-N5 -180°; C4-N5-C6-C7 -125°; N5-C6-C7-F8 -177°; hydrogen bond O3-H···N5 2.05 Å | 4.8 |
| 3 | O1-C2-O3-H9 0°; O1-C2-C4-N5 -178°; C4-N5-C6-C7 113°; N5-C6-C7-F8 -69° | 10.8 |
| 4 | O1-C2-O3-H9 0°; O1-C2-C4-N5 1°; C4-N5-C6-C7 110°; N5-C6-C7-F8 -69° | 15.1 |
| 5 | O1-C2-O3-H9 0°; O1-C2-C4-N5 -179°; C4-N5-C6-C7 179°; N5-C6-C7-F8 179° | 19.8 |

O=C(O)/C=N\CCF

| conformer | shape | ΔE (kJ/mol) |
| --- | --- | --- |
| 1 | O1-C2-O3-H9 -1°; O1-C2-C4-N5 20°; C4-N5-C6-C7 149°; N5-C6-C7-F8 -71° | 0.0 |
| 2 | O1-C2-O3-H9 -2°; O1-C2-C4-N5 30°; C4-N5-C6-C7 94°; N5-C6-C7-F8 -68° | 0.3 |
| 3 | O1-C2-O3-H9 1°; O1-C2-C4-N5 -23°; C4-N5-C6-C7 95°; N5-C6-C7-F8 171° | 3.6 |
| 4 | O1-C2-O3-H9 -180°; O1-C2-C4-N5 -125°; C4-N5-C6-C7 -106°; N5-C6-C7-F8 68° | 4.3 |
| 5 | O1-C2-O3-H9 -2°; O1-C2-C4-N5 148°; C4-N5-C6-C7 -88°; N5-C6-C7-F8 68° | 5.3 |